Geometry (computed, isolated molecules, Å, at the energy minimum):

CC(=O)c1c(C)cc(NN)c2[nH]nnc12, C9H11N5O:

26
CC(=O)c1c(C)cc(NN)c2[nH]nnc12 C9H11N5O
C 1.2608 0.5883 0.1693
C -1.9660 -2.2079 -0.0179
H -2.3925 -2.4040 0.9636
H -2.3970 2.3889 -0.9869
N 2.0318 1.6984 0.2859
H -2.4185 2.8130 0.7027
C -2.8548 2.1383 -0.0313
C 1.5453 -0.7743 0.0114
N 2.8465 -1.2751 0.0071
C -2.5649 0.7114 0.3494
C -0.0459 1.0676 0.2657
N 0.0239 2.4362 0.4339
C -0.8914 -1.1563 0.0641
N 1.2691 2.7908 0.4367
H 2.8940 -2.2098 -0.3736
H 0.6083 -2.6686 -0.1924
H -2.7905 -1.8939 -0.6524
H 3.0312 1.7580 0.2112
N 3.8312 -0.3902 -0.4998
H 3.9281 -0.4915 -1.5048
H 4.7119 -0.6326 -0.0688
H -3.9320 2.2683 -0.0719
H -1.5466 -3.1328 -0.4106
C 0.4434 -1.6064 -0.0546
O -3.4583 -0.0194 0.7371
C -1.1671 0.2035 0.2271

Rotational constants (GHz): 1.005, 0.500, 0.340

CC(=O)c1c(C)cc2nc(OCF)c(C)nc2c1SCO, C14H15FN2O3S:

36
CC(=O)c1c(C)cc2nc(OCF)c(C)nc2c1SCO C14H15FN2O3S
C 0.2820 -1.1818 -0.2459
C -1.0548 3.2791 -0.0565
H 0.9729 2.8102 2.6845
F 1.8375 -2.8884 -3.8418
H 0.0065 3.1036 -0.2510
H 0.8426 -1.7501 4.0924
O -0.2513 -2.0559 -3.6264
H 2.1303 -2.4221 3.0778
H 1.4912 -2.5998 0.8064
C -1.7408 0.2671 -3.6306
H 0.8557 2.7236 4.4668
H -2.2614 1.1977 -3.4250
H -1.7943 2.2400 -1.4411
H 2.2613 -0.7871 3.7274
C -1.0367 -0.2080 -2.4027
H -2.4567 -0.4805 -3.9702
C 1.5688 -1.5217 3.3141
O -1.8411 3.1798 -1.1977
C 0.5192 -3.2186 -3.7080
H 2.0982 1.8021 3.5899
H -1.1856 4.2771 0.3553
C 1.0699 2.1693 3.5577
H 0.4106 -3.8236 -2.8130
C -0.2664 -1.4171 -2.4290
C 0.1633 0.2333 2.1428
H -1.0294 0.4186 -4.4412
O -0.5054 0.5783 4.3862
C -0.5110 0.7339 1.0441
C 0.8815 -0.9927 2.0876
C 0.1496 0.9838 3.4523
N 0.3677 -1.8941 -1.4104
C 0.9403 -1.6737 0.8969
N -1.1161 0.4756 -1.2920
S -1.5368 2.1499 1.2972
C -0.4587 0.0156 -0.1846
H 0.1975 -3.7236 -4.6123

Rotational constants (GHz): 0.435, 0.197, 0.144

CC(=O)c1c(/C=C/NO)csc1CN, C9H12N2O2S:

26
CC(=O)c1c(/C=C/NO)csc1CN C9H12N2O2S
N 3.2808 -2.4696 0.0337
H -2.7281 1.7037 -1.9711
O -0.8380 2.4576 -1.0034
H 4.5596 -1.7178 1.1946
N -3.5478 1.3483 -1.4953
S -2.5474 -1.2717 0.8497
O 4.1234 -1.3904 0.4044
H -0.6522 -2.7396 1.3195
H 1.4709 1.9040 1.0393
H -2.9619 2.2371 0.2785
C -0.0486 -0.7737 0.5658
H 1.4490 3.0484 -0.3290
H 1.9386 1.3567 -0.5646
H 3.6021 -2.7753 -0.8762
H -3.7473 0.4313 -1.8739
C -0.7571 0.4201 0.1668
C 1.2668 2.0228 -0.0240
H -4.1378 0.9445 0.4567
H 2.0639 -0.2799 1.0134
C 1.9334 -2.0884 -0.0107
C -3.2344 1.2453 -0.0757
C -2.1298 0.2806 0.2700
C -0.1658 1.6832 -0.3421
C 1.4048 -0.9950 0.5476
H 1.3181 -2.8187 -0.5221
C -0.9151 -1.7633 0.9483

Rotational constants (GHz): 0.988, 0.366, 0.284

CC(=O)c1c(/C=C\NO)csc1CN, C9H12N2O2S:

26
CC(=O)c1c(/C=C\NO)csc1CN C9H12N2O2S
H 2.9898 2.1764 -0.2831
H -2.1589 -0.3149 1.9730
H 1.3373 2.5668 -0.8285
O -2.4760 0.6029 3.6915
S -1.4136 -1.7283 -1.4828
C 1.2340 -2.1357 -2.1697
H 1.6171 2.0794 0.8400
C -1.0142 1.6004 0.6489
C 1.7701 0.4741 -0.5654
O 2.7566 -0.2205 -0.7459
N 2.0000 -3.0264 -1.3089
N -2.5344 0.5827 2.2621
H 2.5505 -2.4584 -0.6776
C -0.8286 0.4051 -0.1842
C -1.7760 1.6407 1.7531
C -1.8850 -0.4073 -0.5114
H 1.3766 -3.5936 -0.7491
C 0.2298 -1.2615 -1.4627
H -2.9216 -0.2449 -0.2649
C 1.9388 1.9223 -0.1889
C 0.4099 -0.0988 -0.7344
H -0.5502 2.5260 0.3480
H -1.8928 2.5560 2.3144
H -3.4024 0.5990 3.9427
H 1.9366 -1.5025 -2.7067
H 0.7066 -2.7391 -2.9098

Rotational constants (GHz): 0.860, 0.401, 0.318

CC(=O)c1c(/C=N/O)cc(Cl)c2cccc(O)c12, C13H10ClNO3:

28
CC(=O)c1c(/C=N/O)cc(Cl)c2cccc(O)c12 C13H10ClNO3
H 0.0158 -3.0915 -0.8597
H -0.1145 -1.2708 -2.9716
H -0.3206 2.3441 4.2199
O -2.1443 -0.8536 1.5686
C -1.2249 -1.3866 -0.7594
H 2.1261 -0.6831 -5.2756
C 1.5512 1.1693 -1.1573
C -0.8085 -2.7346 -0.2372
H 1.3273 2.9467 2.4908
C -1.2445 0.1321 1.8388
C -1.2446 0.8034 3.0362
C -0.2959 -0.2347 -0.4447
C 0.6112 2.1602 2.3147
C 1.5528 1.8067 0.0446
Cl 2.7158 3.0612 0.3111
H -2.7707 -0.9179 2.2930
C 0.6154 0.1363 -1.4160
N 1.5595 -0.2454 -3.5609
C 0.6268 1.4811 1.0764
O 1.4038 -0.9953 -4.7260
C -0.3052 0.4371 0.8141
H 2.2603 1.4408 -1.9243
C 0.6439 -0.5375 -2.7175
H -1.9747 0.5454 3.7929
O -2.1684 -1.2371 -1.5011
H -0.4461 -2.6683 0.7856
H -1.6389 -3.4308 -0.3093
C -0.3082 1.8227 3.2738

Rotational constants (GHz): 0.458, 0.349, 0.205

CC(=O)c1c(/C=N\O)cc(Cl)c2cccc(O)c12, C13H10ClNO3:

28
CC(=O)c1c(/C=N\O)cc(Cl)c2cccc(O)c12 C13H10ClNO3
C 0.5953 0.2076 -3.6228
H 0.5320 -0.7804 3.2383
Cl -1.4647 -3.2774 -1.8687
H -3.0284 -2.1440 3.4414
H -0.4709 -1.6392 -3.6132
O 1.9871 0.9351 2.0725
H 1.6587 2.0693 -3.3296
C -0.0397 -0.8469 -3.0223
C 1.0755 1.1962 -1.4811
H 2.0673 2.8087 -1.2510
C 1.1580 1.2381 -2.8495
C -0.3381 -1.1097 2.6856
C 0.0297 2.2780 1.8206
O -2.4241 -1.9077 2.7342
C 0.3484 0.0417 0.6121
C 0.4277 0.1217 -0.8070
C -0.1333 -0.9102 -1.6129
C -0.8611 -2.0504 0.4164
H -0.4218 2.6618 0.9088
C 0.9215 1.1048 1.5262
O 1.6027 2.1770 -0.6977
N -1.2852 -1.5164 3.4455
H 0.5962 3.0537 2.3275
C -0.7719 -1.9882 -0.9432
C -0.2967 -1.0252 1.2120
H -1.3556 -2.8843 0.8859
H 0.6681 0.2542 -4.6996
H -0.7768 1.9318 2.4714

Rotational constants (GHz): 0.437, 0.397, 0.220